Calculated bond dissociation enthalpies (gas phase, 298.15 K, machine-learned potential, ±0.02 eV):

CC(=NO)c1ccc(N)cc1

bond: radicals formed | bond dissociation enthalpy (eV)
C-H: CC(=NO)c1c[c]c(N)cc1 + hydrogen atom, [H] | 4.901
C-H: CC(=NO)c1[c]cc(N)cc1 + hydrogen atom, [H] | 4.830
C-C: C[C]=NO + Nc1cc[c]cc1 | 4.821
C-N: CC(=NO)c1cc[c]cc1 + amino radical, [NH2] | 4.543
C-C: methyl radical, [CH3] + Nc1ccc([C]=NO)cc1 | 4.104
C-H: [CH2]C(=NO)c1ccc(N)cc1 + hydrogen atom, [H] | 3.899
N-H: CC(=NO)c1ccc([NH])cc1 + hydrogen atom, [H] | 3.892
O-H: CC(=N[O])c1ccc(N)cc1 + hydrogen atom, [H] | 3.630
N-O: CC(=[N])c1ccc(N)cc1 + hydroxyl radical, [OH] | 2.680

CC(=NO)c1ccccc1

C-H: CC(=NO)c1cc[c]cc1 + hydrogen atom, [H] | 4.896
C-H: CC(=NO)c1c[c]ccc1 + hydrogen atom, [H] | 4.882
C-H: CC(=NO)c1[c]cccc1 + hydrogen atom, [H] | 4.840
C-C: C[C]=NO + phenyl radical, [c]1ccccc1 | 4.753
C-C: methyl radical, [CH3] + ON=[C]c1ccccc1 | 4.126
C-H: [CH2]C(=NO)c1ccccc1 + hydrogen atom, [H] | 3.888
O-H: CC(=N[O])c1ccccc1 + hydrogen atom, [H] | 3.615
N-O: CC(=[N])c1ccccc1 + hydroxyl radical, [OH] | 2.701